Torsional profiles (calculated, isolated molecules, the rest relaxed at each angle, atoms numbered as in the SMILES, hydrogens last, ±0.004 eV)

**C#CC/C=N/O**

C2-C3-C4-N5 angle (degrees): energy (eV)
- 0: 0.063
- 15: 0.072
- 30: 0.096
- 45: 0.121
- 60: 0.125
- 75: 0.099
- 90: 0.056
- 105: 0.019
- 120: 0.000
- 135: 0.004
- 150: 0.026
- 165: 0.054
- 180: 0.067
- 195: 0.054
- 210: 0.026
- 225: 0.004
- 240: 0.000
- 255: 0.019
- 270: 0.056
- 285: 0.099
- 300: 0.125
- 315: 0.121
- 330: 0.096
- 345: 0.072

**CC[C@@H](Cl)Br**

C1-C2-C3-Cl4 angle (degrees): energy (eV)
- 0: 0.254
- 15: 0.215
- 30: 0.128
- 45: 0.043
- 60: 0.000
- 75: 0.016
- 90: 0.082
- 105: 0.156
- 120: 0.181
- 135: 0.138
- 150: 0.063
- 165: 0.008
- 180: 0.005
- 195: 0.061
- 210: 0.154
- 225: 0.236
- 240: 0.258
- 255: 0.204
- 270: 0.111
- 285: 0.031
- 300: 0.003
- 315: 0.038
- 330: 0.124
- 345: 0.215

**O=C(F)Cc1ccc(F)cc1**

O1-C2-C4-C5 angle (degrees): energy (eV)
- 0: 0.000
- 15: 0.005
- 30: 0.018
- 45: 0.034
- 60: 0.039
- 75: 0.028
- 90: 0.013
- 105: 0.004
- 120: 0.007
- 135: 0.021
- 150: 0.043
- 165: 0.064
- 180: 0.073
- 195: 0.064
- 210: 0.043
- 225: 0.021
- 240: 0.007
- 255: 0.004
- 270: 0.013
- 285: 0.028
- 300: 0.039
- 315: 0.034
- 330: 0.018
- 345: 0.005

**C[C@@H](Cl)[S@@](C)=O**

C1-C2-S4-C5 angle (degrees): energy (eV)
- 0: 0.255
- 15: 0.256
- 30: 0.209
- 45: 0.152
- 60: 0.120
- 75: 0.130
- 90: 0.169
- 105: 0.229
- 120: 0.262
- 135: 0.230
- 150: 0.150
- 165: 0.073
- 180: 0.034
- 195: 0.044
- 210: 0.098
- 225: 0.171
- 240: 0.219
- 255: 0.198
- 270: 0.118
- 285: 0.039
- 300: 0.000
- 315: 0.020
- 330: 0.097
- 345: 0.191

**Nc1ccc(C2=CC(=O)OC2=O)cc1**

C4-C5-C6-C7 angle (degrees): energy (eV)
- 0: 0.000
- 15: 0.001
- 30: 0.018
- 45: 0.063
- 60: 0.130
- 75: 0.198
- 90: 0.231
- 105: 0.201
- 120: 0.129
- 135: 0.059
- 150: 0.016
- 165: 0.001
- 180: 0.000
- 195: 0.001
- 210: 0.016
- 225: 0.059
- 240: 0.129
- 255: 0.201
- 270: 0.231
- 285: 0.198
- 300: 0.130
- 315: 0.063
- 330: 0.018
- 345: 0.001